Bonds broken and formed, computed (gas phase, 298.15 K, bond dissociation enthalpies in kJ/mol, ±2 kJ/mol):

C=C(C)CCCC=O + hydrogen chloride, Cl -> C=C(C)CC(Cl)CC=O + hydrogen, [H][H]: ΔH 57.6 kJ/mol
  broken: C-H in C=C(C)CCCC=O 413.9, Cl-H in hydrogen chloride, Cl 431.1
  formed: C-Cl in C=C(C)CC(Cl)CC=O 352.0, H-H in hydrogen, [H][H] 435.4

CS(=O)(=O)c1ncsn1 + water, O -> CS(=O)(=O)O + c1ncsn1: ΔH -37.6 kJ/mol
  broken: S-C in CS(=O)(=O)c1ncsn1 321.0, O-H in water, O 496.4
  formed: S-O in CS(=O)(=O)O 378.3, C-H in c1ncsn1 476.7

CC(=O)C=C(O)[N+](=O)[O-] + chloromethane, CCl -> methane, C + O=C(C=C(O)[N+](=O)[O-])CCl: ΔH -36.9 kJ/mol
  broken: H-C in CC(=O)C=C(O)[N+](=O)[O-] 361.2, C-Cl in chloromethane, CCl 349.7
  formed: H-C in methane, C 438.0, C-Cl in O=C(C=C(O)[N+](=O)[O-])CCl 309.8